Computed deprotonation enthalpies (isolated molecules, 298.15 K, machine-learned potential, ±0.02 eV)

**O=C1C=CCC(O)C1**

| ion formed | atom | deprotonation enthalpy (eV) |
| --- | --- | --- |
| O=C1C=CCC(O)[CH-]1 | C | 15.559 |
| O=C1C=CCC([O-])C1 | O | 15.747 |

**O=C1C=CCC(Oc2ccccc2)C1**

| ion formed | atom | deprotonation enthalpy (eV) |
| --- | --- | --- |
| O=C1C=CCC(Oc2ccccc2)[CH-]1 | C | 15.468 |

**O=C1C=CCC(S)C1**

| ion formed | atom | deprotonation enthalpy (eV) |
| --- | --- | --- |
| O=C1C=CCC([S-])C1 | S | 14.890 |
| O=C1C=CCC(S)[CH-]1 | C | 15.542 |

**O=C1C=CCC(c2ccco2)C1**

| ion formed | atom | deprotonation enthalpy (eV) |
| --- | --- | --- |
| O=C1C=CCC(c2ccco2)[CH-]1 | C | 15.746 |

**O=C1C=CCC(c2cccs2)C1**

| ion formed | atom | deprotonation enthalpy (eV) |
| --- | --- | --- |
| O=C1C=CCC(c2cccs2)[CH-]1 | C | 15.699 |

**C#Cn1ccc(=O)cc1**

| ion formed | atom | deprotonation enthalpy (eV) |
| --- | --- | --- |
| [C-]#Cn1ccc(=O)cc1 | C | 15.445 |

**CC(=O)Cn1ccc(=O)cc1**

| ion formed | atom | deprotonation enthalpy (eV) |
| --- | --- | --- |
| CC(=O)[CH-]n1ccc(=O)cc1 | C | 14.715 |
| [CH2-]C(=O)Cn1ccc(=O)cc1 | C | 15.032 |

**CC(=O)Nn1ccc(=O)cc1**

| ion formed | atom | deprotonation enthalpy (eV) |
| --- | --- | --- |
| CC(=O)[N-]n1ccc(=O)cc1 | N | 14.166 |
| [CH2-]C(=O)Nn1ccc(=O)cc1 | C | 15.270 |

**CC(=O)n1ccc(=O)cc1**

| ion formed | atom | deprotonation enthalpy (eV) |
| --- | --- | --- |
| [CH2-]C(=O)n1ccc(=O)cc1 | C | 14.959 |